# Conformers (computed, isolated molecules, atoms numbered as in the SMILES, hydrogens last, from a machine-learned potential, ±0.4 kJ/mol)

## CC[C@@H]1C[C@H]1/C=C\C1CCC1

{"conformer": "1", "shape": "C1-C2-C3-C4 153°; C4-C5-C6-C7 -150°; C6-C7-C8-C9 -81°", "delta_e_kj_per_mol": 0.00}
{"conformer": "2", "shape": "C1-C2-C3-C4 152°; C4-C5-C6-C7 -149°; C6-C7-C8-C9 -97°", "delta_e_kj_per_mol": 4.00}
{"conformer": "3", "shape": "C1-C2-C3-C4 -85°; C4-C5-C6-C7 -152°; C6-C7-C8-C9 -72°", "delta_e_kj_per_mol": 5.36}
{"conformer": "4", "shape": "C1-C2-C3-C4 153°; C4-C5-C6-C7 157°; C6-C7-C8-C9 78°", "delta_e_kj_per_mol": 8.01}
{"conformer": "5", "shape": "C1-C2-C3-C4 -83°; C4-C5-C6-C7 128°; C6-C7-C8-C9 134°", "delta_e_kj_per_mol": 8.81}

## CC[C@@H]1C[C@@H]1/C=C/CC(=O)O

{"conformer": "1", "shape": "C1-C2-C3-C4 154°; C4-C5-C6-C7 8°; C6-C7-C8-C9 118°; C7-C8-C9-O10 3°; C8-C9-O11-H25 -180°", "delta_e_kj_per_mol": 0.00}
{"conformer": "2", "shape": "C1-C2-C3-C4 -84°; C4-C5-C6-C7 16°; C6-C7-C8-C9 119°; C7-C8-C9-O10 6°; C8-C9-O11-H25 -179°", "delta_e_kj_per_mol": 1.68}
{"conformer": "3", "shape": "C1-C2-C3-C4 153°; C4-C5-C6-C7 10°; C6-C7-C8-C9 112°; C7-C8-C9-O10 82°; C8-C9-O11-H25 177°", "delta_e_kj_per_mol": 3.07}

## CC[C@@H]1C[C@@H]1/C=C\CC(=O)O

{"conformer": "1", "shape": "C1-C2-C3-C4 151°; C4-C5-C6-C7 155°; C6-C7-C8-C9 -86°; C7-C8-C9-O10 101°; C8-C9-O11-H25 177°", "delta_e_kj_per_mol": 0.00}
{"conformer": "2", "shape": "C1-C2-C3-C4 153°; C4-C5-C6-C7 160°; C6-C7-C8-C9 107°; C7-C8-C9-O10 -105°; C8-C9-O11-H25 -178°", "delta_e_kj_per_mol": 0.74}
{"conformer": "3", "shape": "C1-C2-C3-C4 159°; C4-C5-C6-C7 57°; C6-C7-C8-C9 -124°; C7-C8-C9-O10 2°; C8-C9-O11-H25 -180°", "delta_e_kj_per_mol": 4.51}
{"conformer": "4", "shape": "C1-C2-C3-C4 -84°; C4-C5-C6-C7 57°; C6-C7-C8-C9 -127°; C7-C8-C9-O10 -1°; C8-C9-O11-H25 180°", "delta_e_kj_per_mol": 4.61}

## CC[C@@H]1C[C@H]1/C=C\CC(=O)O

{"conformer": "1", "shape": "C1-C2-C3-C4 152°; C4-C5-C6-C7 -147°; C6-C7-C8-C9 -83°; C7-C8-C9-O10 99°; C8-C9-O11-H25 176°", "delta_e_kj_per_mol": 0.00}
{"conformer": "2", "shape": "C1-C2-C3-C4 153°; C4-C5-C6-C7 -59°; C6-C7-C8-C9 128°; C7-C8-C9-O10 0°; C8-C9-O11-H25 -180°", "delta_e_kj_per_mol": 9.69}
{"conformer": "3", "shape": "C1-C2-C3-C4 -83°; C4-C5-C6-C7 147°; C6-C7-C8-C9 127°; C7-C8-C9-O10 8°; C8-C9-O11-H25 -179°", "delta_e_kj_per_mol": 10.77}
{"conformer": "4", "shape": "C1-C2-C3-C4 -84°; C4-C5-C6-C7 144°; C6-C7-C8-C9 107°; C7-C8-C9-O10 -113°; C8-C9-O11-H25 -178°", "delta_e_kj_per_mol": 10.88}

## CC[C@@H]1C[C@@H]1/C=C\CF

{"conformer": "1", "shape": "C1-C2-C3-C4 152°; C4-C5-C6-C7 149°; C6-C7-C8-F9 118°", "delta_e_kj_per_mol": 0.00}
{"conformer": "2", "shape": "C1-C2-C3-C4 -86°; C4-C5-C6-C7 154°; C6-C7-C8-F9 -122°", "delta_e_kj_per_mol": 1.46}
{"conformer": "3", "shape": "C1-C2-C3-C4 -86°; C4-C5-C6-C7 -147°; C6-C7-C8-F9 127°", "delta_e_kj_per_mol": 4.30}
{"conformer": "4", "shape": "C1-C2-C3-C4 -84°; C4-C5-C6-C7 50°; C6-C7-C8-F9 -115°", "delta_e_kj_per_mol": 4.64}
{"conformer": "5", "shape": "C1-C2-C3-C4 158°; C4-C5-C6-C7 63°; C6-C7-C8-F9 -131°", "delta_e_kj_per_mol": 5.27}

## CC[C@@H]1C[C@H]1/C=C/CF

{"conformer": "1", "shape": "C1-C2-C3-C4 153°; C4-C5-C6-C7 -12°; C6-C7-C8-F9 121°", "delta_e_kj_per_mol": 0.00}
{"conformer": "2", "shape": "C1-C2-C3-C4 156°; C4-C5-C6-C7 86°; C6-C7-C8-F9 -121°", "delta_e_kj_per_mol": 0.77}
{"conformer": "3", "shape": "C1-C2-C3-C4 -82°; C4-C5-C6-C7 91°; C6-C7-C8-F9 119°", "delta_e_kj_per_mol": 1.01}
{"conformer": "4", "shape": "C1-C2-C3-C4 -83°; C4-C5-C6-C7 36°; C6-C7-C8-F9 119°", "delta_e_kj_per_mol": 1.50}
{"conformer": "5", "shape": "C1-C2-C3-C4 30°; C4-C5-C6-C7 30°; C6-C7-C8-F9 118°", "delta_e_kj_per_mol": 7.11}